Bonds broken and formed, calculated (isolated molecules, 298.15 K, bond dissociation enthalpies in kJ/mol, machine-learned potential, ±1.8 kJ/mol):

CC(=N)CN + hydrogen peroxide (OO) -> water (O) + CC(CN)=NO: ΔH -164.5 kJ/mol
  broken: H-N in CC(=N)CN 381.6, O-O in hydrogen peroxide (OO) 209.5
  formed: H-O in water (O) 496.4, N-O in CC(CN)=NO 259.2